## Vibrations, computed (gas phase, harmonic)

### C=Cc1cc(S)n[nH]1, C5H6N2S

Vibrational wavenumbers, cm⁻¹: 39, 150, 166, 170, 285, 301, 422, 469, 530, 583, 677, 681, 740, 803, 915, 916, 978, 1011, 1020, 1064, 1128, 1183, 1305, 1322, 1377, 1429, 1466, 1498, 1582, 1695, 2717, 3153, 3184, 3249, 3267, 3691
Zero-point energy: 270 kJ/mol
Entropy at 298.15 K (vibrations below 60 cm^-1 counted as 60): 370.9 J/(mol K)
Rotational constants (GHz): 7.069, 0.882, 0.784

### c1ccc(OC[C@H]2CC[C@H](Cc3ccnc4ccccc34)C2)cc1, C22H23NO

Vibrational wavenumbers, cm⁻¹: 7, 24, 30, 45, 52, 67, 89, 134, 145, 165, 175, 218, 233, 242, 283, 301, 314, 407, 419, 432, 439, 456, 475, 488, 516, 516, 526, 540, 576, 589, 622, 622, 641, 674, 703, 726, 765, 775, 804, 813, 826, 832, 834, 857, 870, 880, 889, 895, 898, 912, 929, 958, 976, 978, 985, 996, 1003, 1005, 1014, 1021, 1034, 1044, 1054, 1068, 1085, 1089, 1099, 1106, 1133, 1142, 1155, 1162, 1170, 1185, 1193, 1216, 1234, 1237, 1258, 1268, 1275, 1280, 1287, 1290, 1308, 1318, 1331, 1335, 1347, 1356, 1359, 1363, 1380, 1398, 1400, 1425, 1425, 1458, 1490, 1491, 1495, 1498, 1499, 1511, 1517, 1536, 1551, 1615, 1636, 1640, 1653, 1662, 2988, 3011, 3022, 3030, 3031, 3037, 3039, 3072, 3076, 3096, 3101, 3107, 3157, 3182, 3183, 3184, 3190, 3193, 3203, 3205, 3212, 3212, 3220
Zero-point energy: 1049 kJ/mol
Entropy at 298.15 K (vibrations below 60 cm^-1 counted as 60): 609.7 J/(mol K)
Rotational constants (GHz): 0.474, 0.094, 0.084

### c1ccc(OC[C@H]2CC[C@@H](Cc3ccnc4ccccc34)C2)cc1, C22H23NO

Vibrational wavenumbers, cm⁻¹: 9, 19, 32, 38, 53, 65, 99, 128, 146, 166, 175, 220, 241, 244, 284, 297, 311, 411, 417, 425, 441, 456, 475, 491, 514, 516, 526, 532, 578, 596, 616, 622, 648, 672, 703, 727, 765, 773, 802, 812, 826, 832, 838, 855, 862, 877, 886, 892, 898, 915, 922, 976, 977, 982, 984, 996, 1002, 1003, 1013, 1025, 1037, 1042, 1051, 1067, 1076, 1091, 1101, 1107, 1129, 1140, 1157, 1170, 1171, 1188, 1193, 1209, 1229, 1236, 1261, 1267, 1276, 1280, 1286, 1291, 1300, 1329, 1331, 1336, 1347, 1355, 1359, 1363, 1378, 1399, 1400, 1425, 1425, 1458, 1490, 1491, 1493, 1498, 1500, 1508, 1518, 1536, 1550, 1615, 1636, 1640, 1653, 1662, 2986, 3002, 3016, 3026, 3034, 3036, 3053, 3074, 3075, 3091, 3103, 3110, 3158, 3183, 3183, 3184, 3190, 3194, 3204, 3204, 3211, 3212, 3221
Zero-point energy: 1049 kJ/mol
Entropy at 298.15 K (vibrations below 60 cm^-1 counted as 60): 608.9 J/(mol K)
Rotational constants (GHz): 0.659, 0.080, 0.076

### CN(CCl)c1cn[nH]c1, C5H8ClN3

Vibrational wavenumbers, cm⁻¹: 39, 104, 147, 173, 213, 283, 378, 435, 499, 512, 601, 622, 654, 695, 786, 854, 939, 947, 986, 1044, 1079, 1138, 1158, 1169, 1235, 1279, 1296, 1328, 1381, 1417, 1432, 1461, 1495, 1501, 1508, 1525, 1633, 3022, 3109, 3115, 3149, 3193, 3258, 3280, 3693
Zero-point energy: 357 kJ/mol
Entropy at 298.15 K (vibrations below 60 cm^-1 counted as 60): 388.5 J/(mol K)
Rotational constants (GHz): 2.596, 0.937, 0.749

### CC(=N)OCC1CCC1, C7H13NO

Vibrational wavenumbers, cm⁻¹: 48, 79, 92, 124, 185, 189, 264, 321, 409, 557, 572, 590, 653, 769, 778, 858, 901, 906, 931, 940, 961, 976, 996, 1058, 1072, 1120, 1124, 1143, 1162, 1207, 1253, 1255, 1261, 1272, 1277, 1316, 1370, 1393, 1405, 1448, 1483, 1484, 1491, 1493, 1508, 1520, 1709, 3045, 3057, 3059, 3065, 3067, 3072, 3094, 3116, 3126, 3131, 3137, 3157, 3529
Zero-point energy: 512 kJ/mol
Entropy at 298.15 K (vibrations below 60 cm^-1 counted as 60): 406.7 J/(mol K)
Rotational constants (GHz): 3.718, 0.834, 0.769

### CS[C@@H]1CC[C@@H](C(F)(F)F)CC1, C8H13F3S

Vibrational wavenumbers, cm⁻¹: 48, 62, 76, 128, 157, 184, 202, 228, 244, 300, 320, 400, 415, 454, 461, 469, 564, 577, 700, 741, 771, 805, 839, 890, 916, 924, 969, 974, 1000, 1024, 1049, 1080, 1108, 1125, 1161, 1168, 1214, 1236, 1248, 1289, 1294, 1318, 1324, 1340, 1358, 1370, 1380, 1386, 1393, 1431, 1477, 1487, 1493, 1496, 1501, 1512, 3011, 3026, 3034, 3038, 3041, 3044, 3050, 3090, 3093, 3100, 3104, 3130, 3145
Zero-point energy: 538 kJ/mol
Entropy at 298.15 K (vibrations below 60 cm^-1 counted as 60): 462.1 J/(mol K)
Rotational constants (GHz): 2.146, 0.349, 0.327